**Vibrations, computed (gas phase, harmonic)**

C=CC/C=C/C(=C)C(=O)O, C8H10O2

Vibrational wavenumbers, cm⁻¹: 26, 43, 66, 124, 156, 198, 274, 306, 361, 404, 427, 542, 564, 582, 605, 650, 691, 783, 826, 850, 927, 931, 945, 956, 1008, 1009, 1022, 1054, 1132, 1151, 1215, 1298, 1308, 1328, 1346, 1365, 1418, 1449, 1454, 1477, 1639, 1690, 1705, 1796, 3013, 3052, 3136, 3145, 3156, 3163, 3205, 3240, 3269, 3781
Zero-point energy: 426 kJ/mol
Entropy at 298.15 K (vibrations below 60 cm^-1 counted as 60): 427.4 J/(mol K)
Rotational constants (GHz): 2.669, 0.661, 0.572

C=CC/C=C\C(=C)C(=O)O, C8H10O2

Vibrational wavenumbers, cm⁻¹: 44, 53, 77, 134, 145, 228, 280, 328, 359, 451, 476, 538, 554, 579, 609, 663, 711, 792, 824, 843, 894, 941, 954, 964, 985, 1005, 1025, 1054, 1106, 1136, 1222, 1262, 1279, 1325, 1354, 1390, 1445, 1453, 1464, 1486, 1662, 1688, 1694, 1795, 3025, 3061, 3144, 3154, 3156, 3162, 3186, 3240, 3262, 3782
Zero-point energy: 427 kJ/mol
Entropy at 298.15 K (vibrations below 60 cm^-1 counted as 60): 422.3 J/(mol K)
Rotational constants (GHz): 3.084, 0.669, 0.604

OB(O)c1cnc(Nc2ncc(NC(F)(F)F)[nH]2)nn1, C7H7BF3N7O2

Vibrational wavenumbers, cm⁻¹: 16, 38, 41, 44, 77, 84, 101, 106, 135, 226, 241, 255, 272, 337, 358, 381, 395, 410, 448, 459, 529, 538, 550, 562, 569, 580, 615, 656, 660, 663, 676, 685, 701, 734, 765, 788, 825, 829, 862, 908, 909, 998, 1014, 1022, 1045, 1061, 1072, 1119, 1165, 1175, 1193, 1225, 1235, 1281, 1304, 1334, 1347, 1377, 1406, 1440, 1471, 1491, 1513, 1551, 1566, 1614, 1628, 1660, 3186, 3266, 3583, 3594, 3629, 3801, 3861
Zero-point energy: 474 kJ/mol
Entropy at 298.15 K (vibrations below 60 cm^-1 counted as 60): 564.1 J/(mol K)
Rotational constants (GHz): 0.692, 0.136, 0.117

COC(=O)[C@H](N)c1ccccc1, C9H11NO2

Vibrational wavenumbers, cm⁻¹: 24, 47, 80, 146, 162, 194, 219, 254, 277, 321, 375, 409, 447, 511, 605, 625, 703, 710, 744, 791, 834, 860, 906, 914, 939, 990, 1007, 1018, 1029, 1050, 1098, 1146, 1174, 1186, 1194, 1201, 1214, 1226, 1277, 1295, 1346, 1378, 1416, 1481, 1490, 1497, 1508, 1530, 1634, 1644, 1650, 1795, 3067, 3071, 3150, 3174, 3176, 3184, 3187, 3196, 3207, 3506, 3600
Zero-point energy: 497 kJ/mol
Entropy at 298.15 K (vibrations below 60 cm^-1 counted as 60): 442.8 J/(mol K)
Rotational constants (GHz): 1.580, 0.619, 0.563

C=C[C@H](N/C=C/SC)c1ccc([N+](=O)[O-])cc1, C12H14N2O2S

Vibrational wavenumbers, cm⁻¹: 23, 26, 40, 57, 59, 78, 90, 119, 159, 165, 198, 224, 269, 284, 291, 350, 356, 370, 406, 417, 480, 506, 524, 532, 634, 638, 675, 700, 720, 728, 768, 792, 830, 853, 870, 882, 896, 955, 962, 970, 975, 987, 994, 1002, 1017, 1034, 1061, 1120, 1134, 1166, 1192, 1197, 1238, 1272, 1299, 1311, 1317, 1335, 1340, 1352, 1365, 1387, 1446, 1460, 1473, 1489, 1502, 1532, 1585, 1647, 1656, 1669, 1693, 2978, 3043, 3135, 3144, 3146, 3158, 3168, 3180, 3185, 3205, 3234, 3235, 3243, 3610
Zero-point energy: 639 kJ/mol
Entropy at 298.15 K (vibrations below 60 cm^-1 counted as 60): 567.5 J/(mol K)
Rotational constants (GHz): 0.462, 0.268, 0.189